## Calculated conformers of COc1ccc(CNC(=O)CCC#N)cc1 (isolated molecules, atoms numbered as in the SMILES, hydrogens last, ±0.4 kJ/mol)

conformer: shape | energy above the lowest (kJ/mol)
1: C1-O2-C3-C4 0°; C5-C6-C7-N8 53°; C6-C7-N8-C9 -107°; C7-N8-C9-O10 -9°; N8-C9-C11-C12 -136° | 0.0
2: C1-O2-C3-C4 -179°; C5-C6-C7-N8 -97°; C6-C7-N8-C9 -87°; C7-N8-C9-O10 -9°; N8-C9-C11-C12 171° | 2.5
3: C1-O2-C3-C4 0°; C5-C6-C7-N8 -102°; C6-C7-N8-C9 -89°; C7-N8-C9-O10 -8°; N8-C9-C11-C12 172° | 2.5
4: C1-O2-C3-C4 179°; C5-C6-C7-N8 73°; C6-C7-N8-C9 -92°; C7-N8-C9-O10 -7°; N8-C9-C11-C12 -177° | 2.6
5: C1-O2-C3-C4 0°; C5-C6-C7-N8 -88°; C6-C7-N8-C9 173°; C7-N8-C9-O10 -1°; N8-C9-C11-C12 179° | 4.9